Bond lengths and angles, computed (isolated molecules, atoms numbered as in the SMILES, hydrogens last)

**C[S@](=O)/N=C/C=C/C1CC1**

bond: length (Å)
C1-S2: 1.792
S2=O3: 1.475
S2-N4: 1.701
N4=C5: 1.283
C5-C6: 1.448
C6=C7: 1.342
C7-C8: 1.463
C8-C9: 1.513
C9-C10: 1.493
C10-C8: 1.513

angle: value (degrees)
C1-S2-O3: 106.2
C1-S2-N4: 93.7
O3-S2-N4: 111.2
S2-N4-C5: 114.5
N4-C5-C6: 121.3
C5-C6-C7: 121.0
C6-C7-C8: 125.0
C7-C8-C9: 118.8
C7-C8-C10: 118.5
C9-C8-C10: 59.1
C8-C9-C10: 60.4
C9-C10-C8: 60.4

**C[S@](=O)/N=C\C=C/C1CC1**

bond: length (Å)
C1-S2: 1.794
S2=O3: 1.475
S2-N4: 1.683
N4=C5: 1.285
C5-C6: 1.455
C6=C7: 1.347
C7-C8: 1.467
C8-C9: 1.514
C9-C10: 1.493
C10-C8: 1.513

angle: value (degrees)
C1-S2-O3: 105.4
C1-S2-N4: 93.1
O3-S2-N4: 115.4
S2-N4-C5: 124.2
N4-C5-C6: 129.9
C5-C6-C7: 122.5
C6-C7-C8: 128.7
C7-C8-C9: 117.5
C7-C8-C10: 117.6
C9-C8-C10: 59.1
C8-C9-C10: 60.4
C9-C10-C8: 60.5

**C[S@](=O)/N=C\C=C\C1CC1**

bond: length (Å)
C1-S2: 1.793
S2=O3: 1.477
S2-N4: 1.681
N4=C5: 1.285
C5-C6: 1.452
C6=C7: 1.344
C7-C8: 1.471
C8-C9: 1.514
C9-C10: 1.490
C10-C8: 1.516

angle: value (degrees)
C1-S2-O3: 105.4
C1-S2-N4: 93.3
O3-S2-N4: 115.2
S2-N4-C5: 123.6
N4-C5-C6: 130.6
C5-C6-C7: 118.9
C6-C7-C8: 125.5
C7-C8-C9: 119.9
C7-C8-C10: 119.6
C9-C8-C10: 58.9
C8-C9-C10: 60.6
C9-C10-C8: 60.5

**COCCOP(=O)(O)O**

bond: length (Å)
C1-O2: 1.425
O2-C3: 1.419
C3-C4: 1.514
C4-O5: 1.430
O5-P6: 1.589
P6=O7: 1.460
P6-O8: 1.572
P6-O9: 1.567

angle: value (degrees)
C1-O2-C3: 113.4
O2-C3-C4: 113.1
C3-C4-O5: 110.7
C4-O5-P6: 118.8
O5-P6-O7: 112.8
O5-P6-O8: 103.0
O5-P6-O9: 105.7
O7-P6-O8: 116.1
O7-P6-O9: 117.6
O8-P6-O9: 99.9